Computed positions (Å), molecules relaxed and distorted. Atoms in the order of the SMILES, hydrogens last

N#C[C@@](N)(COc1ccccc1)CC(=O)O

0.32 eV higher:
atom x y z
N1 2.28 1.51 -1.97
C2 1.18 1.21 -1.78
C3 -0.25 0.82 -1.47
N4 -0.74 -0.21 -2.34
C5 -0.29 0.39 0.00
O6 0.49 -0.76 0.08
C7 0.56 -1.34 1.32
C8 -0.10 -0.92 2.45
C9 0.09 -1.58 3.66
C10 0.95 -2.68 3.77
C11 1.66 -3.07 2.64
C12 1.48 -2.40 1.44
C13 -1.09 2.07 -1.61
C14 -1.11 2.68 -3.03
O15 -0.68 2.13 -3.99
O16 -1.71 3.88 -3.07
H17 -0.59 0.01 -3.29
H18 -0.22 -1.08 -2.10
H19 -1.39 0.16 0.21
H20 0.07 1.16 0.64
H21 -0.82 -0.08 2.36
H22 -0.47 -1.22 4.53
H23 1.12 -3.15 4.73
H24 2.35 -3.89 2.68
H25 1.97 -2.71 0.53
H26 -2.18 1.87 -1.39
H27 -0.82 2.87 -0.94
H28 -1.73 4.16 -4.01

Relaxed:
atom x y z
N1 2.27 1.52 -1.98
C2 1.18 1.22 -1.76
C3 -0.23 0.85 -1.48
N4 -0.74 -0.22 -2.32
C5 -0.32 0.40 -0.02
O6 0.49 -0.75 0.09
C7 0.59 -1.33 1.33
C8 -0.11 -0.90 2.45
C9 0.08 -1.56 3.66
C10 0.95 -2.64 3.76
C11 1.64 -3.06 2.62
C12 1.47 -2.41 1.41
C13 -1.11 2.10 -1.63
C14 -1.12 2.66 -3.03
O15 -0.68 2.12 -4.01
O16 -1.72 3.86 -3.05
H17 -0.61 0.03 -3.29
H18 -0.22 -1.06 -2.13
H19 -1.36 0.16 0.20
H20 0.04 1.19 0.64
H21 -0.79 -0.07 2.40
H22 -0.47 -1.23 4.53
H23 1.08 -3.15 4.70
H24 2.33 -3.89 2.68
H25 2.01 -2.71 0.53
H26 -2.14 1.83 -1.38
H27 -0.79 2.88 -0.95
H28 -1.71 4.15 -3.97

CP(C)/C=C(/O)CCN

0.17 eV higher:
atom x y z
C1 -1.55 2.57 0.92
P2 -1.71 0.77 0.43
C3 -3.10 0.98 -0.77
C4 -0.31 0.69 -0.68
C5 0.61 -0.25 -0.68
O6 1.62 -0.23 -1.58
C7 0.65 -1.41 0.27
C8 2.03 -1.61 0.90
N9 3.01 -2.06 -0.11
H10 -0.65 2.70 1.61
H11 -1.49 3.23 0.08
H12 -2.43 2.87 1.51
H13 -4.00 1.26 -0.23
H14 -2.88 1.74 -1.50
H15 -3.26 0.05 -1.28
H16 -0.23 1.44 -1.44
H17 2.28 -0.90 -1.33
H18 -0.11 -1.30 1.06
H19 0.38 -2.34 -0.29
H20 2.36 -0.68 1.33
H21 1.96 -2.31 1.76
H22 2.82 -3.07 -0.31
H23 3.94 -2.02 0.25

Relaxed:
atom x y z
C1 -1.55 2.57 0.93
P2 -1.69 0.80 0.45
C3 -3.08 0.97 -0.75
C4 -0.31 0.70 -0.70
C5 0.62 -0.28 -0.68
O6 1.61 -0.26 -1.60
C7 0.65 -1.43 0.28
C8 2.02 -1.62 0.93
N9 2.99 -2.07 -0.08
H10 -0.67 2.71 1.56
H11 -1.47 3.22 0.06
H12 -2.43 2.86 1.51
H13 -3.99 1.24 -0.21
H14 -2.87 1.72 -1.50
H15 -3.25 0.01 -1.24
H16 -0.20 1.45 -1.47
H17 2.28 -0.92 -1.33
H18 -0.11 -1.28 1.05
H19 0.39 -2.35 -0.25
H20 2.38 -0.67 1.33
H21 1.93 -2.32 1.77
H22 2.82 -3.05 -0.31
H23 3.94 -2.01 0.27